Electron affinities of radicals (calculated, gas phase, 298.15 K, ±0.02 eV)

radical,anion,electron affinity (eV)
CC=Cc1cccc(C[NH])c1,CC=Cc1cccc(C[NH-])c1,1.047
CC=Cc1cccc([N]C(C)=O)c1,CC=Cc1cccc([N-]C(C)=O)c1,2.693
[CH2]C(=O)Nc1cccc(C=CC)c1,[CH2-]C(=O)Nc1cccc(C=CC)c1,1.925
CCC=Cc1cccc(C([O])=O)c1,CCC=Cc1cccc(C(=O)[O-])c1,3.622
[CH2]C(=O)c1cccc(C=CCC)c1,[CH2-]C(=O)c1cccc(C=CCC)c1,2.102